Isomers (calculated, gas phase, 298.15 K)

**C12H11FO2 (±3 kJ/mol)**

| isomer | enthalpy above the lowest of these (kJ/mol) |
| --- | --- |
| C=C/C(O)=C/C(=O)Cc1ccc(F)cc1 | 0.0 |
| C=CCC(=O)/C=C(\O)c1ccc(F)cc1 | 6.0 |
| C=CCC(=O)C(=O)Cc1ccc(F)cc1 | 38.6 |
| F[C@H](COc1ccccc1)c1ccco1 | 60.0 |
| CC#CCC(=O)OCc1ccc(F)cc1 | 86.3 |
| CC#CCOC(=O)Cc1ccc(F)cc1 | 90.6 |

**C12H14N2O2 (±3 kJ/mol)**

| isomer | enthalpy above the lowest of these (kJ/mol) |
| --- | --- |
| C=C[C@H](N/C=C\[N+](=O)[O-])c1ccc(C)cc1 | 0.0 |
| C=C[C@H](N/C=C\Cc1ccccc1)[N+](=O)[O-] | 22.9 |
| C=C/C=C/N(C)Cc1ccc([N+](=O)[O-])cc1 | 38.0 |

**C9H13NO (±0.9 kJ/mol)**

| isomer | enthalpy above the lowest of these (kJ/mol) |
| --- | --- |
| C#C[C@H](C=C)O/C=C/N(C)C | 0.0 |
| C#C[C@H](C=C)O/C=C\N(C)C | 1.6 |

**C6H10FNO2 (±1.9 kJ/mol)**

| isomer | enthalpy above the lowest of these (kJ/mol) |
| --- | --- |
| COC(=O)N1CC[C@H](F)C1 | 0.0 |
| N[C@H](F)C(=O)OCC1CC1 | 93.4 |
| N[C@H](C(=O)OCF)C1CC1 | 103.6 |
| COC(=O)[C@H]1CCN(F)C1 | 201.9 |